Relaxed molecules: calculated positions (Å); atoms in no particular order

18
C6H8FNO2
C 1.662 1.521 0.244
H 1.863 -1.244 0.210
C 1.346 -0.919 1.099
H 0.955 2.317 0.013
O -3.712 -0.704 -2.075
F 1.984 0.896 -0.953
C 1.093 0.543 1.232
C -1.952 -0.548 -0.648
C -0.058 -0.382 0.896
H -0.755 -0.557 1.705
H -2.715 -0.679 0.102
H -0.003 -0.268 -1.305
N -2.497 -0.558 -1.994
C -0.647 -0.391 -0.444
H 1.531 -1.500 1.989
O -1.742 -0.423 -2.945
H 2.580 1.957 0.637
H 1.065 0.941 2.238

SMILES: O=[N+]([O-])/C=C/[C@H]1C[C@H]1CF

22
C8H12O2
H 1.011 1.713 0.356
H -2.230 -0.246 -3.580
H 1.007 2.952 4.279
H 1.213 -0.260 -0.812
H 2.083 0.545 1.130
C 0.754 2.225 3.522
C -0.616 -1.318 -2.677
H 0.690 -2.616 -1.625
H -0.085 1.570 3.704
C -0.230 -0.583 0.700
H 2.300 2.806 2.230
H -2.275 -0.286 -1.793
H -1.077 -1.164 1.041
C -0.119 -1.930 -1.378
O 0.121 -1.194 -3.630
C 0.368 -0.839 -0.467
H -0.924 -2.486 -0.892
H -2.701 -1.723 -2.713
C 1.460 2.143 2.399
C 1.203 1.176 1.292
C -2.047 -0.850 -2.697
O 0.092 0.363 1.611

SMILES: C=CCO/C=C/CC(C)=O